## Dissociation curves of C[C@@](O)(S)C#N and phenol, Oc1ccccc1, S···H (calculated, gas phase, molecules kept rigid in the shapes that they have in contact, zero with the same shapes far apart, machine-learned potential, ±0.1 kcal/mol)

distance (Å)  interaction energy (kcal/mol)
2.16          -4.4
2.36          -8.3
2.56          -9.2
2.76          -8.7
2.96          -7.5
3.26          -5.6
3.56          -3.9
4.06          -2.1
4.56          -1.1
5.56          -0.3
6.56          -0.1
8.56          0.0